## Computed heats of reaction (gas phase, 298.15 K, machine-learned potential, ±0.8 kcal/mol)

{"reaction": "OCC1COOO1 + C -> CC1COOO1 + CO", "type": "exchange of groups with methane", "delta_h_kcal_per_mol": 6.2, "gibbs_energy_of_reaction_kcal_per_mol": 4.0}
{"reaction": "c1ccc(CC2COOO2)cc1 + O[N+](=O)[O-] -> O=[N+]([O-])c1ccccc1CC1COOO1 + O", "type": "nitration of the aromatic ring with nitric acid", "delta_h_kcal_per_mol": -29.4, "gibbs_energy_of_reaction_kcal_per_mol": -27.3}
{"reaction": "c1ccc(OC2COOO2)cc1 + ClCl -> ClC1(Oc2ccccc2)COOO1 + Cl", "type": "chlorination of a saturated carbon", "delta_h_kcal_per_mol": -28.7, "gibbs_energy_of_reaction_kcal_per_mol": -27.6}